**Computed deprotonation enthalpies (gas phase, 298.15 K, ±0.5 kcal/mol)**

CC(C)(C)COCO:

{"ion_formed": "CC(C)(C)COC[O-]", "atom": "O", "deprotonation_enthalpy_kcal_per_mol": 365.2}

NC(=O)c1cc(C(=O)O)on1:

{"ion_formed": "[NH-]C(=O)c1cc(C(=O)O)on1", "atom": "N", "deprotonation_enthalpy_kcal_per_mol": 347.9}

C=Cc1ccnc(O)c1:

{"ion_formed": "C=Cc1ccnc([O-])c1", "atom": "O", "deprotonation_enthalpy_kcal_per_mol": 346.1}

CC(=O)Nc1ccc(F)s1:

{"ion_formed": "CC(=O)[N-]c1ccc(F)s1", "atom": "N", "deprotonation_enthalpy_kcal_per_mol": 337.0}
{"ion_formed": "[CH2-]C(=O)Nc1ccc(F)s1", "atom": "C", "deprotonation_enthalpy_kcal_per_mol": 361.6}

CC(=O)CC1CCCO1:

{"ion_formed": "CC(=O)[CH-]C1CCCO1", "atom": "C", "deprotonation_enthalpy_kcal_per_mol": 362.7}
{"ion_formed": "[CH2-]C(=O)CC1CCCO1", "atom": "C", "deprotonation_enthalpy_kcal_per_mol": 364.7}

NS(=O)(=O)C1(O)OCC(C(=O)O)CCC1CCl:

{"ion_formed": "NS(=O)(=O)C1([O-])OCC(C(=O)O)CCC1CCl", "atom": "O", "deprotonation_enthalpy_kcal_per_mol": 326.1}
{"ion_formed": "[NH-]S(=O)(=O)C1(O)OCC(C(=O)O)CCC1CCl", "atom": "N", "deprotonation_enthalpy_kcal_per_mol": 328.3}
{"ion_formed": "NS(=O)(=O)C1(O)OCC(C(=O)[O-])CCC1CCl", "atom": "O", "deprotonation_enthalpy_kcal_per_mol": 332.9}
{"ion_formed": "NS(=O)(=O)C1(O)OC[C-](C(=O)O)CCC1CCl", "atom": "C", "deprotonation_enthalpy_kcal_per_mol": 350.8}

O=S(=O)(CC(F)(F)F)NCS:

{"ion_formed": "O=S(=O)(CC(F)(F)F)NC[S-]", "atom": "S", "deprotonation_enthalpy_kcal_per_mol": 329.1}
{"ion_formed": "O=S(=O)(CC(F)(F)F)[N-]CS", "atom": "N", "deprotonation_enthalpy_kcal_per_mol": 331.5}
{"ion_formed": "O=S(=O)([CH-]C(F)(F)F)NCS", "atom": "C", "deprotonation_enthalpy_kcal_per_mol": 342.0}

COc1ccc(C(=O)C=CCO)cc1:

{"ion_formed": "COc1ccc(C(=O)C=CC[O-])cc1", "atom": "O", "deprotonation_enthalpy_kcal_per_mol": 363.7}

NC(=O)CC(=O)NCBr:

{"ion_formed": "NC(=O)CC(=O)[N-]CBr", "atom": "N", "deprotonation_enthalpy_kcal_per_mol": 335.3}
{"ion_formed": "NC(=O)[CH-]C(=O)NCBr", "atom": "C", "deprotonation_enthalpy_kcal_per_mol": 337.1}
{"ion_formed": "[NH-]C(=O)CC(=O)NCBr", "atom": "N", "deprotonation_enthalpy_kcal_per_mol": 341.5}

C=CCC(=O)OCS:

{"ion_formed": "C=CCC(=O)OC[S-]", "atom": "S", "deprotonation_enthalpy_kcal_per_mol": 344.9}
{"ion_formed": "C=C[CH-]C(=O)OCS", "atom": "C", "deprotonation_enthalpy_kcal_per_mol": 348.8}

CC(C)CNC(=O)OCN:

{"ion_formed": "CC(C)C[N-]C(=O)OCN", "atom": "N", "deprotonation_enthalpy_kcal_per_mol": 357.5}